Conformers, calculated (isolated molecules, atoms numbered as in the SMILES, hydrogens last, from a machine-learned potential, ±0.4 kJ/mol):

NS(=O)(=O)[C@@H]1CC[C@H]2NCO[C@H]12

| conformer | shape | ΔE (kJ/mol) |
| --- | --- | --- |
| 1 | H13-N1-S2-O3 -169°; N1-S2-C5-C6 173°; hydrogen bond N1-H···O11 2.14 Å | 0.0 |
| 2 | H13-N1-S2-O3 168°; N1-S2-C5-C6 179°; hydrogen bond N1-H···O11 2.28 Å | 2.8 |
| 3 | H13-N1-S2-O3 34°; N1-S2-C5-C6 177° | 10.6 |
| 4 | H13-N1-S2-O3 -155°; N1-S2-C5-C6 75° | 16.2 |
| 5 | H13-N1-S2-O3 -126°; N1-S2-C5-C6 -58° | 17.7 |

CN(C)[C@H]1CC[C@H](C(C)(C)C)CC1

| conformer | shape | ΔE (kJ/mol) |
| --- | --- | --- |
| 1 | C1-N2-C4-C5 59°; C6-C7-C8-C9 -63°; N2 on C4 equatorial; C8 on C7 equatorial | 0.0 |
| 2 | C1-N2-C4-C5 -54°; C6-C7-C8-C9 -63°; N2 on C4 equatorial; C8 on C7 equatorial | 0.4 |
| 3 | C1-N2-C4-C5 68°; C6-C7-C8-C9 67° | 20.4 |
| 4 | C1-N2-C4-C5 160°; C6-C7-C8-C9 166° | 22.3 |

CC[C@@](N)(C#N)S(C)(=O)=O

| conformer | shape | ΔE (kJ/mol) |
| --- | --- | --- |
| 1 | C1-C2-C3-N4 -62°; C2-C3-N4-H16 67°; C2-C3-S7-C8 -173° | 0.0 |
| 2 | C1-C2-C3-N4 56°; C2-C3-N4-H16 166°; C2-C3-S7-C8 -160° | 5.3 |
| 3 | C1-C2-C3-N4 45°; C2-C3-N4-H16 -62°; C2-C3-S7-C8 -65° | 5.3 |
| 4 | C1-C2-C3-N4 -63°; C2-C3-N4-H16 -176°; C2-C3-S7-C8 -77° | 8.7 |
| 5 | C1-C2-C3-N4 -179°; C2-C3-N4-H16 177°; C2-C3-S7-C8 53° | 9.1 |

NC[C@@H]1CC[C@@H]2C[C@@H](C(=O)O)S[C@H]2C1

| conformer | shape | ΔE (kJ/mol) |
| --- | --- | --- |
| 1 | H15-N1-C2-C3 175°; N1-C2-C3-C4 -63°; C7-C8-C9-O10 12°; C8-C9-O11-H28 -177°; C2 on C3 axial; C7 on C6 equatorial; S12 on C13 equatorial | 0.0 |
| 2 | H15-N1-C2-C3 -54°; N1-C2-C3-C4 -64°; C7-C8-C9-O10 13°; C8-C9-O11-H28 -177°; C2 on C3 axial; C7 on C6 equatorial; S12 on C13 equatorial | 1.7 |
| 3 | H15-N1-C2-C3 -74°; N1-C2-C3-C4 -176°; C7-C8-C9-O10 11°; C8-C9-O11-H28 -177°; C2 on C3 axial; C7 on C6 equatorial; S12 on C13 equatorial | 2.0 |
| 4 | H15-N1-C2-C3 68°; N1-C2-C3-C4 -178°; C7-C8-C9-O10 -65°; C8-C9-O11-H28 0°; C2 on C3 axial; C7 on C6 equatorial; S12 on C13 equatorial | 4.7 |
| 5 | H15-N1-C2-C3 -175°; N1-C2-C3-C4 -177°; C7-C8-C9-O10 -149°; C8-C9-O11-H28 177°; C2 on C3 axial; C7 on C6 equatorial; S12 on C13 equatorial | 6.7 |

NC[C@@H]1CC[C@H]2C[C@@H](C(=O)O)S[C@@H]2C1

| conformer | shape | ΔE (kJ/mol) |
| --- | --- | --- |
| 1 | H15-N1-C2-C3 -70°; N1-C2-C3-C4 -63°; C7-C8-C9-O10 21°; C8-C9-O11-H28 -177°; C2 on C3 equatorial; C7 on C6 equatorial; S12 on C13 equatorial | 0.0 |
| 2 | H15-N1-C2-C3 -61°; N1-C2-C3-C4 -174°; C7-C8-C9-O10 21°; C8-C9-O11-H28 -177°; C2 on C3 equatorial; C7 on C6 equatorial; S12 on C13 equatorial | 0.5 |
| 3 | H15-N1-C2-C3 -57°; N1-C2-C3-C4 -63°; C7-C8-C9-O10 19°; C8-C9-O11-H28 -177°; C2 on C3 equatorial; C7 on C6 equatorial; S12 on C13 equatorial | 0.7 |
| 4 | H15-N1-C2-C3 77°; N1-C2-C3-C4 64°; C7-C8-C9-O10 18°; C8-C9-O11-H28 -177°; C2 on C3 equatorial; C7 on C6 equatorial; S12 on C13 equatorial | 1.5 |
| 5 | H15-N1-C2-C3 62°; N1-C2-C3-C4 -62°; C7-C8-C9-O10 -138°; C8-C9-O11-H28 177°; C2 on C3 equatorial; C7 on C6 equatorial; S12 on C13 equatorial | 5.6 |

C#C[C@@H]1SC[C@@]2(C#C)C[C@@]3(NN)NC[C@@]23S1

| conformer | shape | ΔE (kJ/mol) |
| --- | --- | --- |
| 1 | C9-C10-N11-N12 -162°; C10-N11-N12-H25 40°; C2 on C3 equatorial; C7 on C6 axial; C9 on C6 equatorial; C14 on C15 axial; C10 on C15 equatorial | 0.0 |
| 2 | C9-C10-N11-N12 -164°; C10-N11-N12-H25 -152°; C2 on C3 equatorial; C7 on C6 axial; C9 on C6 equatorial; C14 on C15 axial; C10 on C15 equatorial | 8.4 |
| 3 | C9-C10-N11-N12 72°; C10-N11-N12-H25 87°; C2 on C3 equatorial; C7 on C6 axial; C9 on C6 equatorial; C14 on C15 axial; C10 on C15 equatorial | 14.8 |
| 4 | C9-C10-N11-N12 79°; C10-N11-N12-H25 -82°; C2 on C3 equatorial; C7 on C6 axial; C9 on C6 equatorial; C14 on C15 axial; C10 on C15 equatorial | 20.2 |
| 5 | C9-C10-N11-N12 60°; C10-N11-N12-H25 82°; C2 on C3 equatorial; C7 on C6 axial; C9 on C6 equatorial; C14 on C15 axial; C10 on C15 equatorial | 22.3 |